# Conformers, calculated (isolated molecules, atoms numbered as in the SMILES, hydrogens last, machine-learned potential, ±0.4 kJ/mol)

## CC(=O)N[C@]1(C(F)(F)F)CCCCC[C@H](O)C1

conformer,shape,relative energy (kJ/mol)
1,C1-C2-N4-C5 -175°; C2-N4-C5-C6 83°; N4-C5-C6-F7 -58°; C14-C15-O16-H33 57°,0.00
2,C1-C2-N4-C5 -174°; C2-N4-C5-C6 83°; N4-C5-C6-F7 -180°; C14-C15-O16-H33 -56°,3.62
3,C1-C2-N4-C5 175°; C2-N4-C5-C6 -79°; N4-C5-C6-F7 -56°; C14-C15-O16-H33 -146°; hydrogen bond O16-H···O3 1.94 Å,5.29
4,C1-C2-N4-C5 -178°; C2-N4-C5-C6 -162°; N4-C5-C6-F7 66°; C14-C15-O16-H33 58°,5.57
5,C1-C2-N4-C5 -178°; C2-N4-C5-C6 -148°; N4-C5-C6-F7 -178°; C14-C15-O16-H33 173°; hydrogen bond O16-H···O3 1.82 Å,9.45

## CC(=O)N[C@]1(C(F)(F)F)CCCCC[C@@H](O)C1

conformer,shape,relative energy (kJ/mol)
1,C1-C2-N4-C5 -177°; C2-N4-C5-C6 86°; N4-C5-C6-F7 177°; C14-C15-O16-H33 -50°,0.00
2,C1-C2-N4-C5 171°; C2-N4-C5-C6 -99°; N4-C5-C6-F7 -175°; C14-C15-O16-H33 -176°; hydrogen bond O16-H···O3 2.14 Å,0.32
3,C1-C2-N4-C5 174°; C2-N4-C5-C6 -83°; N4-C5-C6-F7 63°; C14-C15-O16-H33 -171°; hydrogen bond O16-H···O3 2.15 Å,3.13
4,C1-C2-N4-C5 -169°; C2-N4-C5-C6 86°; N4-C5-C6-F7 177°; C14-C15-O16-H33 -165°,6.59
5,C1-C2-N4-C5 177°; C2-N4-C5-C6 163°; N4-C5-C6-F7 180°; C14-C15-O16-H33 -49°,10.86

## C=CC[C@H](F)CF

conformer,shape,relative energy (kJ/mol)
1,C1-C2-C3-C4 -113°; C2-C3-C4-F5 -170°; C3-C4-C6-F7 51°,0.00
2,C1-C2-C3-C4 108°; C2-C3-C4-F5 179°; C3-C4-C6-F7 46°,0.56
3,C1-C2-C3-C4 -120°; C2-C3-C4-F5 -62°; C3-C4-C6-F7 49°,1.13
4,C1-C2-C3-C4 121°; C2-C3-C4-F5 64°; C3-C4-C6-F7 -170°,1.47
5,C1-C2-C3-C4 -107°; C2-C3-C4-F5 66°; C3-C4-C6-F7 -58°,4.90

## FC(F)(F)O[C@H]1NCC[C@@H]2CCCC[C@@H]21

conformer,shape,relative energy (kJ/mol)
1,F1-C2-O5-C6 66°; C2-O5-C6-N7 94°,0.00
2,F1-C2-O5-C6 -163°; C2-O5-C6-N7 -32°,10.57
3,F1-C2-O5-C6 45°; C2-O5-C6-N7 -77°,11.14
4,F1-C2-O5-C6 66°; C2-O5-C6-N7 94°,12.62